Bonds broken and formed, computed (isolated molecules, 298.15 K, bond dissociation enthalpies in kJ/mol, from a machine-learned potential, ±2 kJ/mol)

C=CCC=C=CCc1ccncc1 + hydrogen ([H][H]) -> C=C=CCc1ccncc1 + propene (C=CC)
Broken: C-C in C=CCC=C=CCc1ccncc1 273, H-H in hydrogen ([H][H]) 435
Formed: C-H in C=C=CCc1ccncc1 377, C-H in propene (C=CC) 366
ΔH = 708 - 743 = -35 kJ/mol